## Calculated deprotonation enthalpies (gas phase, 298.15 K, ±0.02 eV)

### COC1CC(NC(C)=O)(N(C)C)OCO1

ion formed: atom; deprotonation enthalpy (eV)
COC1CC([N-]C(C)=O)(N(C)C)OCO1: N; 15.269
[CH2-]C(=O)NC1(N(C)C)CC(OC)OCO1: C; 15.926

### COP(=O)(OC)OCC(O)CSC

COP(=O)(OC)OCC([O-])CSC: O; 15.629

### Cc1ccccc1CN

Cc1ccccc1C[NH-]: N; 16.887

### C=NCc1ccc(N)cc1

C=NCc1ccc([NH-])cc1: N; 15.833

### Nc1nc(C(F)(F)F)cs1

[NH-]c1nc(C(F)(F)F)cs1: N; 14.900

### NCNC(=O)c1cccc(S)c1

NCNC(=O)c1cccc([S-])c1: S; 14.511
NC[N-]C(=O)c1cccc(S)c1: N; 15.047
[NH-]CNC(=O)c1cccc(S)c1: N; 16.498

### CC(=O)OCC(=O)c1cccc(N(C)C)c1

CC(=O)O[CH-]C(=O)c1cccc(N(C)C)c1: C; 15.455
[CH2-]C(=O)OCC(=O)c1cccc(N(C)C)c1: C; 15.578

### C#CC1CCCC(C(C)=O)C1

C#CC1CCCC(C([CH2-])=O)C1: C; 15.753
C#CC1CCC[C-](C(C)=O)C1: C; 15.780
[C-]#CC1CCCC(C(C)=O)C1: C; 16.240

### C=CC(CF)OC=CCC(=O)O

C=CC(CF)OC=CCC(=O)[O-]: O; 14.753
C=CC(CF)OC=C[CH-]C(=O)O: C; 15.312

### NCc1cscc1N

[NH-]c1cscc1CN: N; 15.823
[NH-]Cc1cscc1N: N; 16.548